Electron affinities of radicals (calculated, gas phase, 298.15 K, from a machine-learned potential, ±0.02 eV):

radical: anion, electron affinity (eV)
[C]#CCC1CC1C=C: [C-]#CCC1CC1C=C, 3.053
CC1CSCCCC1B([O])O: CC1CSCCCC1B([O-])O, 3.212